Computed conformers (gas phase, atoms numbered as in the SMILES, hydrogens last, ±0.4 kJ/mol)

Cl[C@@H]1CC[C@H](C2CC2)CC1

conformer	shape	relative energy (kJ/mol)
1	C4-C5-C6-C7 83°; Cl1 on C2 axial; C6 on C5 equatorial	0.00
2	C4-C5-C6-C7 -78°; Cl1 on C2 axial; C6 on C5 equatorial	6.84
3	C4-C5-C6-C7 152°	26.21
4	C4-C5-C6-C7 151°	26.66
5	C4-C5-C6-C7 28°	31.51

Cl[C@@H]1CC[C@@H](C2CC2)CC1

conformer	shape	relative energy (kJ/mol)
1	C4-C5-C6-C7 -83°; Cl1 on C2 equatorial; C6 on C5 equatorial	0.00
2	C4-C5-C6-C7 -153°; Cl1 on C2 axial; C6 on C5 axial	6.46
3	C4-C5-C6-C7 151°; Cl1 on C2 equatorial; C6 on C5 equatorial	7.16
4	C4-C5-C6-C7 124°; Cl1 on C2 axial; C6 on C5 axial	19.05
5	C4-C5-C6-C7 -81°	27.28

Cl[C@@H]1CC[C@H](Cc2ccccc2)CC1

conformer	shape	relative energy (kJ/mol)
1	C4-C5-C6-C7 64°; C5-C6-C7-C8 -103°; Cl1 on C2 axial; C6 on C5 equatorial	0.00
2	C4-C5-C6-C7 -62°; C5-C6-C7-C8 90°; Cl1 on C2 axial; C6 on C5 equatorial	3.90
3	C4-C5-C6-C7 -65°; C5-C6-C7-C8 -1°; Cl1 on C2 axial; C6 on C5 equatorial	19.86
4	C4-C5-C6-C7 171°; C5-C6-C7-C8 -69°	25.75

Cl[C@@H]1CC[C@@H](Cc2ccccc2)CC1

conformer	shape	relative energy (kJ/mol)
1	C4-C5-C6-C7 -63°; C5-C6-C7-C8 -73°; Cl1 on C2 equatorial; C6 on C5 equatorial	0.00
2	C4-C5-C6-C7 63°; C5-C6-C7-C8 -90°; Cl1 on C2 equatorial; C6 on C5 equatorial	2.64
3	C4-C5-C6-C7 -62°; C5-C6-C7-C8 -72°; Cl1 on C2 axial; C6 on C5 axial	7.18